A relaxed molecule, computed positions (Å). Atoms in the order of the SMILES, hydrogens last

atom x y z
C1 1.96 0.60 1.39
C2 0.69 -0.24 1.56
C3 -0.22 -0.10 0.39
C4 -0.01 -0.51 -0.95
C5 -1.15 -0.13 -1.62
S6 -1.61 -0.25 -3.31
N7 -1.95 0.47 -0.71
N8 -1.41 0.50 0.52
H9 2.51 0.31 0.50
H10 1.71 1.66 1.30
H11 2.62 0.48 2.25
H12 0.15 0.07 2.45
H13 0.96 -1.29 1.68
H14 0.84 -1.02 -1.37
H15 -2.24 -1.43 -3.22
H16 -2.85 0.88 -0.87

SMILES: CCc1cc(S)[nH]n1